Calculated proton affinities (gas phase, 298.15 K, ±2 kJ/mol)

NCC(Cl)CCCO:

ion formed: atom | proton affinity (kJ/mol)
[NH3+]CC(Cl)CCCO: N | 956

NCCCC(Cl)c1ccccc1:

[NH3+]CCCC(Cl)c1ccccc1: N | 946

Nc1ccc(C(Cl)CCc2ccncc2)cc1:

Nc1ccc(C(Cl)CCc2cc[nH+]cc2)cc1: N | 974
[NH3+]c1ccc(C(Cl)CCc2ccncc2)cc1: N | 914

Nc1ccc(CCC(Cl)OC(F)(F)F)cc1:

[NH3+]c1ccc(CCC(Cl)OC(F)(F)F)cc1: N | 882
Nc1ccc(CCC(Cl)[OH+]C(F)(F)F)cc1: O | 762

O=C(O)CC(Cl)CCC(F)(F)F:

OC(=[OH+])CC(Cl)CCC(F)(F)F: O | 804
O=C([OH2+])CC(Cl)CCC(F)(F)F: O | 723

O=C(O)CC(Cl)CCc1ccc(Cl)cc1:

OC(=[OH+])CC(Cl)CCc1ccc(Cl)cc1: O | 828
O=C([OH2+])CC(Cl)CCc1ccc(Cl)cc1: O | 755